# Bond dissociation enthalpies, calculated (gas phase, 298.15 K, some bonds left out, from a machine-learned potential, ±2 kJ/mol)

## CC(=O)BCc1ccc(F)cc1

| bond | radicals formed | bond dissociation enthalpy (kJ/mol) |
| --- | --- | --- |
| C-C | methyl radical, [CH3] + O=[C]BCc1ccc(F)cc1 | 232 |
| C-B | acetyl radical, C[C]=O + [BH]Cc1ccc(F)cc1 | 375 |
| C-C | [CH2]BC(C)=O + Fc1cc[c]cc1 | 400 |
| C-F | CC(=O)BCc1cc[c]cc1 + fluorine atom, [F] | 529 |
| C-H | [CH2]C(=O)BCc1ccc(F)cc1 + hydrogen atom, [H] | 397 |
| C-H | CC(=O)B[CH]c1ccc(F)cc1 + hydrogen atom, [H] | 338 |
| C-H | CC(=O)BCc1[c]cc(F)cc1 + hydrogen atom, [H] | 472 |
| C-H | CC(=O)BCc1c[c]c(F)cc1 + hydrogen atom, [H] | 482 |

## CC(=O)BCc1ccco1

| bond | radicals formed | bond dissociation enthalpy (kJ/mol) |
| --- | --- | --- |
| C-C | methyl radical, [CH3] + O=[C]BCc1ccco1 | 228 |
| C-B | acetyl radical, C[C]=O + [BH]Cc1ccco1 | 379 |
| C-C | [CH2]BC(C)=O + [c]1ccco1 | 437 |
| C-H | [CH2]C(=O)BCc1ccco1 + hydrogen atom, [H] | 399 |
| B-H | CC(=O)[B]Cc1ccco1 + hydrogen atom, [H] | 422 |
| C-H | CC(=O)B[CH]c1ccco1 + hydrogen atom, [H] | 317 |
| C-H | CC(=O)BCc1[c]cco1 + hydrogen atom, [H] | 503 |
| C-H | CC(=O)BCc1c[c]co1 + hydrogen atom, [H] | 503 |
| C-H | CC(=O)BCc1cc[c]o1 + hydrogen atom, [H] | 503 |